**Bond strengths (calculated, gas phase, 298.15 K, some bonds left out, ±0.02 eV)**

**CC(=O)Nc1ccccc1CO**

bond: radicals formed, bond dissociation enthalpy (eV)
C-H: CC(=O)Nc1cc[c]cc1CO + hydrogen atom ([H]), 4.916
C-H: CC(=O)Nc1[c]cccc1CO + hydrogen atom ([H]), 4.908
C-H: CC(=O)Nc1c[c]ccc1CO + hydrogen atom ([H]), 4.884
C-H: CC(=O)Nc1ccc[c]c1CO + hydrogen atom ([H]), 4.879
C-N: CC([NH])=O + OCc1[c]cccc1, 4.874
O-H: CC(=O)Nc1ccccc1C[O] + hydrogen atom ([H]), 4.629
C-C: CC(=O)Nc1[c]cccc1 + [CH2]O, 4.429
C-H: [CH2]C(=O)Nc1ccccc1CO + hydrogen atom ([H]), 4.309
N-H: CC(=O)[N]c1ccccc1CO + hydrogen atom ([H]), 4.243
C-C: methyl radical ([CH3]) + O=[C]Nc1ccccc1CO, 3.819
C-H: CC(=O)Nc1ccccc1[CH]O + hydrogen atom ([H]), 3.734
C-O: [CH2]c1ccccc1NC(C)=O + hydroxyl radical ([OH]), 3.667
C-N: acetyl radical (C[C]=O) + [NH]c1ccccc1CO, 3.574

**NCCC(=O)c1cccc(Br)c1**

C-H: NCCC(=O)c1cc[c]c(Br)c1 + hydrogen atom ([H]), 4.951
C-H: NCCC(=O)c1[c]c(Br)ccc1 + hydrogen atom ([H]), 4.903
C-H: NCCC(=O)c1c[c]cc(Br)c1 + hydrogen atom ([H]), 4.892
C-H: NCCC(=O)c1[c]ccc(Br)c1 + hydrogen atom ([H]), 4.881
N-H: [NH]CCC(=O)c1cccc(Br)c1 + hydrogen atom ([H]), 4.369
C-C: NCC[C]=O + Brc1c[c]ccc1, 4.255
C-H: NC[CH]C(=O)c1cccc(Br)c1 + hydrogen atom ([H]), 4.062
C-H: N[CH]CC(=O)c1cccc(Br)c1 + hydrogen atom ([H]), 4.007
C-N: amino radical ([NH2]) + [CH2]CC(=O)c1cccc(Br)c1, 3.771
C-C: [CH2]CN + O=[C]c1cccc(Br)c1, 3.747
C-Br: NCCC(=O)c1c[c]ccc1 + bromine atom ([Br]), 3.543
C-C: [CH2]N + [CH2]C(=O)c1cccc(Br)c1, 3.400

**CCc1cc(C(C)=O)[nH]n1**

C-H: CCc1[c]c(C(C)=O)[nH]n1 + hydrogen atom ([H]), 5.204
C-C: ethyl radical ([CH2]C) + CC(=O)c1c[c]n[nH]1, 4.716
N-H: CCC1=N[N]C(C(C)=O)=C1 + hydrogen atom ([H]), 4.649
C-C: CCc1c[c][nH]n1 + acetyl radical (C[C]=O), 4.630
C-H: [CH2]Cc1cc(C(C)=O)[nH]n1 + hydrogen atom ([H]), 4.404
C-H: [CH2]C(=O)c1cc(CC)n[nH]1 + hydrogen atom ([H]), 4.172
C-H: C[CH]c1cc(C(C)=O)[nH]n1 + hydrogen atom ([H]), 3.868
C-C: CCc1cc([C]=O)[nH]n1 + methyl radical ([CH3]), 3.809
C-C: methyl radical ([CH3]) + [CH2]c1cc(C(C)=O)[nH]n1, 3.465

**N#CC=CCO**

C-C: [C]#N + [CH]=CCO, 5.757
C-H: N#CC=[C]CO + hydrogen atom ([H]), 4.842
C-H: N#C[C]=CCO + hydrogen atom ([H]), 4.665
O-H: N#CC=CC[O] + hydrogen atom ([H]), 4.592
C-C: [CH]=CC#N + [CH2]O, 4.375
C-H: N#CC=C[CH]O + hydrogen atom ([H]), 3.329
C-O: [CH2]C=CC#N + hydroxyl radical ([OH]), 3.323

**CC(C)C1CCCC([N+](=O)[O-])O1**

C-H: [CH2]C(C)C1CCCC([N+](=O)[O-])O1 + hydrogen atom ([H]), 4.518
C-H: CC(C)C1C[CH]CC([N+](=O)[O-])O1 + hydrogen atom ([H]), 4.348
C-H: CC(C)[C]1CCCC([N+](=O)[O-])O1 + hydrogen atom ([H]), 4.257
C-H: C[C](C)C1CCCC([N+](=O)[O-])O1 + hydrogen atom ([H]), 4.244
C-C: methyl radical ([CH3]) + C[CH]C1CCCC([N+](=O)[O-])O1, 3.858
C-C: isopropyl radical (C[CH]C) + O=[N+]([O-])C1CCC[CH]O1, 3.816
C-N: CC(C)C1CCC[CH]O1 + O=[N+][O-], 2.628

**CC(C)c1cccc(C(=O)OCC(F)(F)F)c1**

C-F: CC(C)c1cccc(C(=O)OC[C](F)F)c1 + fluorine atom ([F]), 5.506
C-H: CC(C)c1cc[c]c(C(=O)OCC(F)(F)F)c1 + hydrogen atom ([H]), 4.956
C-H: CC(C)c1[c]c(C(=O)OCC(F)(F)F)ccc1 + hydrogen atom ([H]), 4.907
C-H: CC(C)c1c[c]cc(C(=O)OCC(F)(F)F)c1 + hydrogen atom ([H]), 4.899
C-H: CC(C)c1[c]ccc(C(=O)OCC(F)(F)F)c1 + hydrogen atom ([H]), 4.869
C-C: CC(C)c1c[c]ccc1 + O=[C]OCC(F)(F)F, 4.759
C-H: [CH2]C(C)c1cccc(C(=O)OCC(F)(F)F)c1 + hydrogen atom ([H]), 4.412
C-C: isopropyl radical (C[CH]C) + O=C(OCC(F)(F)F)c1c[c]ccc1, 4.407
C-O: CC(C)c1cccc([C]=O)c1 + [O]CC(F)(F)F, 4.355
C-H: CC(C)c1cccc(C(=O)O[CH]C(F)(F)F)c1 + hydrogen atom ([H]), 4.315
C-C: [CH2]OC(=O)c1cccc(C(C)C)c1 + F[C](F)F, 4.179
C-O: CC(C)c1cccc(C([O])=O)c1 + [CH2]C(F)(F)F, 3.808
C-H: C[C](C)c1cccc(C(=O)OCC(F)(F)F)c1 + hydrogen atom ([H]), 3.773
C-C: methyl radical ([CH3]) + C[CH]c1cccc(C(=O)OCC(F)(F)F)c1, 3.354

**NCC1CC(=O)N(N)C1**

N-H: [NH]CC1CC(=O)N(N)C1 + hydrogen atom ([H]), 4.317
C-H: NC[C]1CC(=O)N(N)C1 + hydrogen atom ([H]), 4.218
C-H: NCC1[CH]C(=O)N(N)C1 + hydrogen atom ([H]), 4.128
C-H: NCC1[CH]N(N)C(=O)C1 + hydrogen atom ([H]), 4.056
C-H: N[CH]C1CC(=O)N(N)C1 + hydrogen atom ([H]), 4.002
C-N: amino radical ([NH2]) + [CH2]C1CC(=O)N(N)C1, 3.737
N-H: [NH]N1CC(CN)CC1=O + hydrogen atom ([H]), 3.567
C-C: [CH2]N + NN1C[CH]CC1=O, 3.525
N-N: NCC1C[N]C(=O)C1 + amino radical ([NH2]), 3.288

**C=CCCOC(=S)Cc1ccc(C(F)(F)F)cc1**

C-F: C=CCCOC(=S)Cc1ccc([C](F)F)cc1 + fluorine atom ([F]), 5.197
C-H: C=CCCOC(=S)Cc1c[c]c(C(F)(F)F)cc1 + hydrogen atom ([H]), 4.951
C-H: C=CCCOC(=S)Cc1[c]cc(C(F)(F)F)cc1 + hydrogen atom ([H]), 4.937
C-H: [CH]=CCCOC(=S)Cc1ccc(C(F)(F)F)cc1 + hydrogen atom ([H]), 4.832
C-C: C=CCCOC(=S)Cc1cc[c]cc1 + F[C](F)F, 4.815
C-H: C=[C]CCOC(=S)Cc1ccc(C(F)(F)F)cc1 + hydrogen atom ([H]), 4.688
C-C: vinyl radical ([CH]=C) + [CH2]COC(=S)Cc1ccc(C(F)(F)F)cc1, 4.441
C-H: C=CC[CH]OC(=S)Cc1ccc(C(F)(F)F)cc1 + hydrogen atom ([H]), 4.286
C-O: C=CCC[O] + FC(F)(F)c1ccc(C[C]=S)cc1, 4.259
C-C: [CH2]C(=S)OCCC=C + FC(F)(F)c1cc[c]cc1, 4.077
C-H: C=C[CH]COC(=S)Cc1ccc(C(F)(F)F)cc1 + hydrogen atom ([H]), 3.755
C-H: C=CCCOC(=S)[CH]c1ccc(C(F)(F)F)cc1 + hydrogen atom ([H]), 3.608
C-C: C=CCCO[C]=S + [CH2]c1ccc(C(F)(F)F)cc1, 3.400
C-C: allyl radical ([CH2]C=C) + [CH2]OC(=S)Cc1ccc(C(F)(F)F)cc1, 3.321
C-O: [CH2]CC=C + [O]C(=S)Cc1ccc(C(F)(F)F)cc1, 2.918